# Calculated heats of reaction (isolated molecules, 298.15 K, machine-learned potential, ±0.6 kcal/mol)

reaction: type; ΔH (kcal/mol); ΔG (kcal/mol); log10 K
- COOC(=O)CN + methane, C -> ethylamine, CCN + COOC=O: exchange of groups with methane; 9.6; 8.2; -6.0
- COOC(=O)CN + methane, C -> methylamine, CN + COOC(C)=O: exchange of groups with methane; 4.1; 2.0; -1.5
- COOC(=O)CN + chlorine, ClCl -> NCC(=O)OOCCl + hydrogen chloride, Cl: chlorination of a saturated carbon; -29.5; -28.9; 21.2
- COOC(=O)CN + chlorine, ClCl -> COOC(=O)C(N)Cl + hydrogen chloride, Cl: chlorination of a saturated carbon; -30.9; -29.8; 21.9
- COOC(=O)CN + hydrogen, [H][H] -> methanol, CO + glycine, NCC(=O)O: reduction of the peroxide with hydrogen; -74.0; -77.5; 56.8
- COOC(=O)COC(F)(F)F + methane, C -> COC(F)(F)F + COOC(C)=O: exchange of groups with methane; -2.0; -5.3; 3.9
- COOC(=O)COC(F)(F)F + hydrogen, [H][H] -> methanol, CO + O=C(O)COC(F)(F)F: reduction of the peroxide with hydrogen; -74.3; -78.2; 57.3
- COOC(=O)COC(F)(F)F + chlorine, ClCl -> O=C(COC(F)(F)F)OOCCl + hydrogen chloride, Cl: chlorination of a saturated carbon; -29.0; -28.2; 20.7
- COOC(=O)COC(F)(F)F + methane, C -> CCOC(F)(F)F + COOC=O: exchange of groups with methane; 2.1; -0.4; 0.3
- COOC(=O)COC(F)(F)F + chlorine, ClCl -> COOC(=O)C(Cl)OC(F)(F)F + hydrogen chloride, Cl: chlorination of a saturated carbon; -23.5; -23.0; 16.9
- COOC(=O)CS + chlorine, ClCl -> COOC(=O)C(S)Cl + hydrogen chloride, Cl: chlorination of a saturated carbon; -24.5; -23.7; 17.4
- COOC(=O)CS + chlorine, ClCl -> O=C(CS)OOCCl + hydrogen chloride, Cl: chlorination of a saturated carbon; -29.2; -28.6; 21.0
- COOC(=O)CS + methane, C -> CCS + COOC=O: exchange of groups with methane; 7.6; 5.7; -4.1
- COOC(=O)CS + hydrogen, [H][H] -> methanol, CO + O=C(O)CS: reduction of the peroxide with hydrogen; -73.2; -77.0; 56.4
- COOC(=O)CS + methane, C -> COOC(C)=O + methanethiol, CS: exchange of groups with methane; 1.0; -1.5; 1.1